A distorted molecule, calculated positions (Å) and forces (kcal/mol/Å, ±0.2). Atoms in the order of the SMILES, hydrogens last

**C=C[C@H](CN)S/C=C\COC**

Energy above the relaxed shape: 80.4 kcal/mol

atom x y z Fx Fy Fz
C1 -2.089 2.051 -2.529 1.4 -86.1 109.9
C2 -1.501 2.215 -1.234 -22.8 73.7 -177.1
C3 -1.470 1.370 -0.168 -70.9 -51.5 112.7
C4 -2.178 2.140 1.144 -24.4 -130.7 -20.3
N5 -2.136 1.216 2.340 -64.3 134.3 -36.8
S6 0.275 0.964 0.410 -29.0 -17.1 -41.8
C7 0.624 0.032 -1.095 -25.1 22.3 -42.9
C8 1.474 -0.990 -1.186 15.2 -17.3 79.8
C9 2.242 -1.539 0.111 29.7 1.5 -62.8
O10 2.414 -2.987 -0.092 16.7 32.0 61.5
C11 3.118 -3.469 1.155 -86.0 -95.8 -79.9
H12 -2.623 0.976 -2.534 23.0 60.0 -20.2
H13 -2.070 2.737 -3.351 -1.2 4.1 -0.2
H14 -1.000 3.149 -1.152 14.0 18.3 9.5
H15 -2.277 0.556 -0.305 47.0 3.7 1.5
H16 -1.504 2.824 1.335 64.4 96.2 25.2
H17 -3.191 2.532 0.856 24.8 -14.7 13.7
H18 -2.713 0.488 2.276 -76.1 -72.5 -14.1
H19 -1.334 0.827 2.596 108.8 -24.9 17.6
H20 0.024 0.423 -2.045 32.5 -19.5 49.8
H21 1.654 -1.619 -2.029 -1.2 2.4 -16.1
H22 3.307 -1.019 0.081 -44.7 -22.9 10.3
H23 1.735 -1.382 1.070 -0.6 8.3 -7.9
H24 3.244 -4.608 0.903 -7.3 47.8 20.6
H25 4.028 -3.077 1.191 89.2 44.7 4.5
H26 2.578 -3.320 2.071 -12.9 3.3 3.5

Bond to hydrogen, length, relaxed length, force on H away from its neighbour:
C1–H12 1.200 1.082 -63.9
C1–H13 1.071 1.080 2.8
C2–H14 1.063 1.085 23.4
C3–H15 1.154 1.092 -35.6
C4–H16 0.979 1.092 116.5
C4–H17 1.124 1.090 -31.0
N5–H18 0.931 1.013 104.8
N5–H19 0.927 1.012 109.4
C7–H20 1.190 1.084 -62.6
C8–H21 1.067 1.082 11.1
C9–H22 1.186 1.099 -50.5
C9–H23 1.096 1.098 -5.4
C11–H24 1.173 1.087 -51.6
C11–H25 0.991 1.095 99.7
C11–H26 1.074 1.095 9.9